Distorted molecules: calculated positions (Å) and forces (kcal/mol/Å, ±0.2); atoms in the order of the SMILES, hydrogens last

CC(=O)/C(O)=C\C(=O)CCc1ccccc1

Energy above the relaxed shape: 5.8 kcal/mol

atom x y z Fx Fy Fz
C1 2.286 0.903 0.155 -125.9 40.8 47.7
C2 2.091 0.281 1.528 17.6 0.8 -17.7
O3 3.027 -0.321 2.030 -0.6 -3.2 6.9
C4 0.821 0.268 2.352 -1.8 2.6 -3.6
O5 0.973 -0.462 3.470 0.2 0.6 -0.9
C6 -0.392 0.788 2.085 0.4 -0.4 0.3
C7 -0.810 1.640 0.953 -0.2 -0.8 0.5
O8 -0.137 2.545 0.503 1.8 0.0 -0.4
C9 -2.182 1.330 0.393 -0.1 -0.4 0.2
C10 -2.325 -0.146 -0.008 -0.2 0.1 -0.1
C11 -1.208 -0.623 -0.901 0.0 -0.3 0.2
C12 -0.932 0.020 -2.109 0.6 0.2 -0.7
C13 0.111 -0.409 -2.922 -0.7 0.2 0.4
C14 0.897 -1.490 -2.537 0.3 0.3 -0.5
C15 0.634 -2.138 -1.337 -1.1 0.2 0.8
C16 -0.412 -1.704 -0.525 0.7 0.3 -0.9
H17 1.394 0.619 -0.466 23.1 2.9 6.1
H18 2.145 2.006 0.291 9.9 -19.9 -6.3
H19 3.165 0.635 -0.236 74.3 -23.3 -32.0
H20 1.898 -0.766 3.445 1.0 -0.4 0.0
H21 -1.179 0.509 2.778 0.3 0.2 -0.3
H22 -2.931 1.571 1.152 0.0 0.0 -0.1
H23 -2.340 1.991 -0.456 0.0 0.2 -0.2
H24 -2.351 -0.771 0.885 0.0 0.1 0.0
H25 -3.286 -0.273 -0.511 0.0 -0.1 0.1
H26 -1.533 0.867 -2.416 0.0 -0.1 0.0
H27 0.311 0.103 -3.853 0.1 -0.1 0.0
H28 1.711 -1.822 -3.166 0.0 -0.1 -0.1
H29 1.240 -2.976 -1.027 0.5 -0.5 0.2
H30 -0.608 -2.206 0.413 -0.1 -0.2 0.5

N#CCC#CB(O)O

Energy above the relaxed shape: 9.6 kcal/mol

atom x y z Fx Fy Fz
N1 2.399 -2.723 0.996 0.5 -0.1 0.0
C2 1.359 -2.235 1.112 -0.7 0.1 -0.1
C3 0.032 -1.630 1.271 -0.8 -0.6 -0.4
C4 -0.147 -0.458 0.414 -0.3 0.5 -0.3
C5 -0.296 0.519 -0.286 8.1 24.0 -9.7
B6 -0.395 1.852 -1.176 -136.1 -133.7 -5.8
O7 -1.551 1.934 -1.975 28.6 13.3 10.4
O8 0.453 2.763 -1.187 91.2 93.1 1.5
H9 -0.722 -2.385 1.047 0.2 -0.2 0.1
H10 -0.093 -1.347 2.316 -0.1 -0.1 0.3
H11 -2.160 1.198 -1.928 7.3 -0.9 5.4
H12 1.194 2.589 -0.607 2.1 4.6 -1.5